Bonds broken and formed (calculated, isolated molecules, 298.15 K, bond dissociation enthalpies in kJ/mol, from a machine-learned potential, ±1.9 kJ/mol)

CCCCC(C)O + hydrogen bromide (Br) -> bromoethane (CCBr) + CCC(C)O: ΔH 15 kJ/mol
  broken: C-C in CCCCC(C)O 367, Br-H in hydrogen bromide (Br) 365
  formed: C-Br in bromoethane (CCBr) 296, C-H in CCC(C)O 421